Enthalpies of isomers (computed, gas phase, 298.15 K):

C6H13NO2S (±0.009 eV)

isomer: ΔH relative to the lowest isomer listed (eV)
CN(C)[C@H]1C[C@@H]1S(C)(=O)=O: 0.000
CN(C)[C@H]1C[C@H]1S(C)(=O)=O: 0.159

C7H11N (±0.008 eV)

C=C/C(=C/N)C1CC1: 0.000
C=C/C(=C\N)C1CC1: 0.065

C18H24N2O2S2 (±0.04 eV)

C[C@H](c1c[nH]c2c3c(ccc12)CCC3)[C@H]1CCC[C@H](S(N)(=O)=O)S1: 0.000
CSc1ccc2cccc(NS(=O)(=O)C3CCCCCCC3)c2n1: 0.484
O=C(Nc1ccccc1)[C@H]1CCO[C@@H]2[C@H]3CSCNC[C@@H]3SC[C@H]21: 0.686
C#CCCNc1ccccc1S(=O)(=O)NCS[C@]12CCC[C@H]1CC2: 3.345

C12H14N2O3 (±0.012 eV)

O=C(Nc1ccc(O)c(/C=N/O)c1)C1CCC1: 0.000
O=C(Nc1ccc(O)c(/C=N\O)c1)C1CCC1: 0.236